Computed dissociation curves (gas phase, molecules kept rigid in the shapes that they have in contact, zero with the same shapes far apart, machine-learned potential, ±0.1 kcal/mol)

C=C[C@@H](O)SC and phenol, Oc1ccccc1, O···H

distance (Å): energy (kcal/mol)
1.51: -2.8
1.71: -6.8
1.91: -7.7
2.11: -7.3
2.31: -6.3
2.61: -4.9
2.91: -3.6
3.41: -2.2
3.91: -1.4
4.91: -0.6
5.91: -0.3
7.91: -0.1

C=C(C)C=C=O and ethanol, CCO, C···O

2.53: -2.2
2.73: -3.9
2.93: -4.3
3.13: -4.0
3.33: -3.6
3.63: -2.8
3.93: -2.1
4.43: -1.3
4.93: -0.9
5.93: -0.4
6.93: -0.2
8.93: -0.1

hydrogen, [H][H] and sulfur dioxide, O=S=O, H···S

2.87: -0.2
3.07: -0.5
3.27: -0.5
3.47: -0.5
3.67: -0.4
3.97: -0.3
4.27: -0.2
4.77: -0.1
5.27: -0.1
6.27: 0.0
7.27: 0.0
9.27: 0.0

N[C@@H]1CC(=O)N1 and formamide, NC=O, H···O

1.51: -4.4
1.71: -9.5
1.91: -10.7
2.11: -10.1
2.31: -8.8
2.61: -6.9
2.91: -5.3
3.41: -3.4
3.91: -2.3
4.91: -1.2
5.91: -0.7
7.91: -0.3